Enthalpies of isomers, computed (gas phase, 298.15 K):

C3H8O4S (±0.4 kcal/mol):

| isomer | relative enthalpy (kcal/mol) |
| --- | --- |
| CS(=O)(=O)COCO | 21.8 |
| CS(=O)(=O)OCCO | 13.6 |
| CC(O)(O)S(C)(=O)=O | 6.5 |
| O=S(=O)(O)CCCO | 1.5 |
| CC(C)OS(=O)(=O)O | 0.0 |

C5H7F3 (±0.18 kcal/mol):

| isomer | relative enthalpy (kcal/mol) |
| --- | --- |
| FC/C=C\CC(F)F | 1.5 |
| FC/C=C/CC(F)F | 0.0 |

C6H13BrN2OS (±0.2 kcal/mol):

| isomer | relative enthalpy (kcal/mol) |
| --- | --- |
| N[C@H]1CNCC[C@H](O)S[C@H]1Br | 1.7 |
| N[C@H]1CNCC[C@@H](O)S[C@H]1Br | 1.3 |
| N[C@H]1CNCC[C@H](O)S[C@@H]1Br | 0.6 |
| N[C@H]1CNCC[C@@H](O)S[C@@H]1Br | 0.0 |

C11H12N2O2 (±0.2 kcal/mol):

| isomer | relative enthalpy (kcal/mol) |
| --- | --- |
| CC(=O)O/C=C\C=N/c1ccc(N)cc1 | 3.4 |
| CC(=O)O/C=C/C=N\c1ccc(N)cc1 | 2.8 |
| CC(=O)O/C=C\C=N\c1ccc(N)cc1 | 0.4 |
| CC(=O)O/C=C/C=N/c1ccc(N)cc1 | 0.0 |